Conformers (computed, gas phase, atoms numbered as in the SMILES, hydrogens last, machine-learned potential, ±0.4 kJ/mol)

CSCNC(=O)CCC(C)=O

conformer	shape	relative energy (kJ/mol)
1	C1-S2-C3-N4 66°; S2-C3-N4-C5 -107°; C3-N4-C5-O6 -8°; N4-C5-C7-C8 -157°; C5-C7-C8-C9 63°	0.00
2	C1-S2-C3-N4 -64°; S2-C3-N4-C5 100°; C3-N4-C5-O6 7°; N4-C5-C7-C8 90°; C5-C7-C8-C9 -77°; hydrogen bond N4-H···O11 2.15 Å	3.96
3	C1-S2-C3-N4 -65°; S2-C3-N4-C5 106°; C3-N4-C5-O6 3°; N4-C5-C7-C8 -79°; C5-C7-C8-C9 80°; hydrogen bond N4-H···O11 2.14 Å	5.92
4	C1-S2-C3-N4 -66°; S2-C3-N4-C5 107°; C3-N4-C5-O6 3°; N4-C5-C7-C8 -150°; C5-C7-C8-C9 65°	6.30

CSCNC(=O)CCCO

conformer	shape	relative energy (kJ/mol)
1	C1-S2-C3-N4 -67°; S2-C3-N4-C5 107°; C3-N4-C5-O6 7°; N4-C5-C7-C8 162°; C5-C7-C8-C9 -76°; hydrogen bond O10-H···O6 2.12 Å	0.00
2	C1-S2-C3-N4 67°; S2-C3-N4-C5 -104°; C3-N4-C5-O6 -5°; N4-C5-C7-C8 127°; C5-C7-C8-C9 73°; hydrogen bond O10-H···O6 1.83 Å	4.40
3	C1-S2-C3-N4 -74°; S2-C3-N4-C5 95°; C3-N4-C5-O6 7°; N4-C5-C7-C8 87°; C5-C7-C8-C9 -58°; hydrogen bond N4-H···O10 2.20 Å	6.39
4	C1-S2-C3-N4 61°; S2-C3-N4-C5 -105°; C3-N4-C5-O6 -8°; N4-C5-C7-C8 -148°; C5-C7-C8-C9 60°	6.65
5	C1-S2-C3-N4 -62°; S2-C3-N4-C5 102°; C3-N4-C5-O6 9°; N4-C5-C7-C8 101°; C5-C7-C8-C9 -97°	12.08

CSCNC(=O)CCc1ccccc1

conformer	shape	relative energy (kJ/mol)
1	C1-S2-C3-N4 -63°; S2-C3-N4-C5 111°; C3-N4-C5-O6 9°; N4-C5-C7-C8 141°; C5-C7-C8-C9 -62°	0.00
2	C1-S2-C3-N4 -63°; S2-C3-N4-C5 109°; C3-N4-C5-O6 8°; N4-C5-C7-C8 141°; C5-C7-C8-C9 -62°	0.00
3	C1-S2-C3-N4 -63°; S2-C3-N4-C5 103°; C3-N4-C5-O6 8°; N4-C5-C7-C8 -18°; C5-C7-C8-C9 70°	11.96